## Electron affinities of radicals, computed (isolated molecules, 298.15 K, ±2 kJ/mol)

radical: anion, electron affinity (kJ/mol)
[C]#CC1CC(C)C(=O)O1: [C-]#CC1CC(C)C(=O)O1, 341.4
C#CC1C[C](C)C(=O)O1: C#CC1C[C-](C)C(=O)O1, 169.8
[C]#CC1CC(C)OC1=O: [C-]#CC1CC(C)OC1=O, 326.7
C#C[C]1CC(C)OC1=O: C#C[C-]1CC(C)OC1=O, 197.9
[C]#CC1CC(F)C(=O)O1: [C-]#CC1CC(F)C(=O)O1, 365.1
C#CC1C[C](F)C(=O)O1: C#CC1C[C-](F)C(=O)O1, 188.1
[C]#CC1CC(N)C(=O)O1: [C-]#CC1CC(N)C(=O)O1, 354.8
C#CC1C[C](N)C(=O)O1: C#CC1C[C-](N)C(=O)O1, 130.3
C#CC1CC([NH])C(=O)O1: C#CC1CC([NH-])C(=O)O1, 164.9